# Computed bond dissociation enthalpy by substituent (isolated molecules, 298.15 K, ±0.03 eV)

| substituent | molecule | product | bond dissociation enthalpy (eV) |
| --- | --- | --- | --- |
| benzyl | CC(=O)ON1CCC(Cc2ccccc2)CC1 | CC(=O)ON1CC[C](Cc2ccccc2)CC1 + [H] | 4.194 |
| bromo | CC(=O)ON1CCC(Br)CC1 | CC(=O)ON1CC[C](Br)CC1 + [H] | 4.247 |
| methylthio | CSC1CCN(OC(C)=O)CC1 | CS[C]1CCN(OC(C)=O)CC1 + [H] | 4.015 |
| methoxy | COC1CCN(OC(C)=O)CC1 | CO[C]1CCN(OC(C)=O)CC1 + [H] | 4.143 |
| hydroxymethyl | CC(=O)ON1CCC(CO)CC1 | CC(=O)ON1CC[C](CO)CC1 + [H] | 4.284 |
| cyclopropyl | CC(=O)ON1CCC(C2CC2)CC1 | CC(=O)ON1CC[C](C2CC2)CC1 + [H] | 4.248 |
| formyl | CC(=O)ON1CCC(C=O)CC1 | CC(=O)ON1CC[C](C=O)CC1 + [H] | 3.783 |
| cyano | CC(=O)ON1CCC(C#N)CC1 | CC(=O)ON1CC[C](C#N)CC1 + [H] | 3.955 |

| substituent | molecule | product | bond dissociation enthalpy (eV) |
| --- | --- | --- | --- |
| mercapto | NC(=O)c1cccc(C(=O)CS)c1 | NC(=O)c1cccc(C(=O)[CH]S)c1 + [H] | 3.508 |
| carboxy | NC(=O)c1cccc(C(=O)CC(=O)O)c1 | NC(=O)c1cccc(C(=O)[CH]C(=O)O)c1 + [H] | 3.959 |
| fluoro | NC(=O)c1cccc(C(=O)CF)c1 | NC(=O)c1cccc(C(=O)[CH]F)c1 + [H] | 3.930 |
| ethyl | CCCC(=O)c1cccc(C(N)=O)c1 | CC[CH]C(=O)c1cccc(C(N)=O)c1 + [H] | 3.989 |
| hydroxy | NC(=O)c1cccc(C(=O)CO)c1 | NC(=O)c1cccc(C(=O)[CH]O)c1 + [H] | 3.485 |
| methyl | CCC(=O)c1cccc(C(N)=O)c1 | C[CH]C(=O)c1cccc(C(N)=O)c1 + [H] | 3.963 |
| nitro | NC(=O)c1cccc(C(=O)C[N+](=O)[O-])c1 | NC(=O)c1cccc(C(=O)[CH][N+](=O)[O-])c1 + [H] | 4.264 |
| cyclopropyl | NC(=O)c1cccc(C(=O)CC2CC2)c1 | NC(=O)c1cccc(C(=O)[CH]C2CC2)c1 + [H] | 3.866 |

| substituent | molecule | product | bond dissociation enthalpy (eV) |
| --- | --- | --- | --- |
| cyano | N#CCNC(=O)NCc1ccccc1 | N#CCN[C]=O + [NH]Cc1ccccc1 | 4.193 |
| cyclopropyl | O=C(NCc1ccccc1)NCC1CC1 | O=[C]NCC1CC1 + [NH]Cc1ccccc1 | 4.096 |
| phenyl | O=C(NCc1ccccc1)NCc1ccccc1 | O=[C]NCc1ccccc1 + [NH]Cc1ccccc1 | 4.145 |
| hydroxy | O=C(NCO)NCc1ccccc1 | O=[C]NCO + [NH]Cc1ccccc1 | 4.215 |
| ethyl | CCCNC(=O)NCc1ccccc1 | CCCN[C]=O + [NH]Cc1ccccc1 | 4.091 |
| H | CNC(=O)NCc1ccccc1 | CN[C]=O + [NH]Cc1ccccc1 | 4.089 |
| formyl | O=CCNC(=O)NCc1ccccc1 | O=[C]NCC=O + [NH]Cc1ccccc1 | 4.147 |
| carboxy | O=C(O)CNC(=O)NCc1ccccc1 | O=[C]NCC(=O)O + [NH]Cc1ccccc1 | 4.146 |